Computed reaction enthalpies from bond strengths (gas phase, 298.15 K, bond dissociation enthalpies in kJ/mol, from a machine-learned potential, ±2 kJ/mol)

COC(=O)CNC(=O)OCC#N + Br (hydrogen bromide) -> N#CCBr + COC(=O)CNC(=O)O: ΔH -17.1 kJ/mol
  broken: C-O in COC(=O)CNC(=O)OCC#N 323.6, Br-H in Br (hydrogen bromide) 364.7
  formed: C-Br in N#CCBr 242.7, O-H in COC(=O)CNC(=O)O 462.7

COC(=O)CNC(=O)OCC1CC1 + C (methane) -> COC(=O)CNC(=O)OC + CC1CC1 (methylcyclopropane): ΔH 24.6 kJ/mol
  broken: O-C in COC(=O)CNC(=O)OCC1CC1 366.5, C-H in C (methane) 438.0
  formed: O-C in COC(=O)CNC(=O)OC 367.7, C-H in CC1CC1 (methylcyclopropane) 412.2

COC(=O)CNC(=O)OCF + OO (hydrogen peroxide) -> COC(=O)CNO + O=C(O)OCF: ΔH -90.7 kJ/mol
  broken: N-C in COC(=O)CNC(=O)OCF 430.3, O-O in OO (hydrogen peroxide) 209.5
  formed: N-O in COC(=O)CNO 262.5, C-O in O=C(O)OCF 468.0

COC(=O)CNC(=O)OCN + N (ammonia) -> COC(=O)CNN + NCOC=O: ΔH 190.6 kJ/mol
  broken: N-C in COC(=O)CNC(=O)OCN 427.3, N-H in N (ammonia) 448.6
  formed: N-N in COC(=O)CNN 276.1, C-H in NCOC=O 409.2

COC(=O)CNC(=O)OCNC(C)=O + Cl (hydrogen chloride) -> CC(=O)NCOC(=O)NCCl + COC=O (methyl formate): ΔH 44.2 kJ/mol
  broken: C-C in COC(=O)CNC(=O)OCNC(C)=O 358.7, Cl-H in Cl (hydrogen chloride) 431.1
  formed: C-Cl in CC(=O)NCOC(=O)NCCl 329.7, C-H in COC=O (methyl formate) 415.9

COC(=O)CNC(=O)OCO + OO (hydrogen peroxide) -> COO (methyl hydroperoxide) + O=C(O)CNC(=O)OCO: ΔH -11.1 kJ/mol
  broken: O-C in COC(=O)CNC(=O)OCO 425.0, O-O in OO (hydrogen peroxide) 209.5
  formed: O-O in COO (methyl hydroperoxide) 184.3, C-O in O=C(O)CNC(=O)OCO 461.3